Calculated tautomers (isolated molecules, 298.15 K, ±0.5 kcal/mol):

tautomer A: tautomer B | ΔH (A to B) (kcal/mol) | ΔG (A to B) (kcal/mol) | B at equilibrium (%)
C=CNc1ccncn1: C=CN=c1cc[nH]cn1 | 15.7 | 15.8 | <1
C=CNc1ccncn1: CC=Nc1ccncn1 | -0.1 | -0.1 | 53
C=CNc1ccncn1: C=CN=c1ccnc[nH]1 | 11.9 | 12.1 | <1
C=C(C)C(CC=O)CCCl: C=C(C)C(C=CO)CCCl | 7.9 | 8.4 | <1
C=CC(OC)OC(=O)CC(F)(F)F: C=CC(OC)OC(O)=CC(F)(F)F | 22.7 | 22.9 | <1
S=C(Br)CCc1ccccc1: SC(Br)=CCc1ccccc1 | 4.5 | 3.9 | <1
C=CCNC(=O)CC(N)=O: C=CCN=C(O)CC(N)=O | 13.1 | 13.3 | <1
C=CCNC(=O)CC(N)=O: C=CCN=C(O)CC(=N)O | 26.7 | 27.4 | <1
C=CCNC(=O)CC(N)=O: C=CCNC(O)=CC(=N)O | 29.1 | 29.3 | <1
C=CCNC(=O)CC(N)=O: C=CCN=C(O)C=C(N)O | 22.9 | 24.0 | <1
COc1ccc(NC(Cl)C(=O)O)cc1: COc1ccc(N=C(Cl)C(O)O)cc1 | 18.8 | 18.5 | <1
COc1ccc(NC(Cl)C(=O)O)cc1: COc1ccc(NC(Cl)=C(O)O)cc1 | 21.3 | 21.5 | <1